Distorted molecules, calculated positions (Å) and forces (eV/Å, ±0.009). Atoms in the order of the SMILES, hydrogens last

# OCCCOCOCCF

Energy above the relaxed shape: 2.402 eV

atom x y z Fx Fy Fz
O1 -1.802 0.431 2.460 2.906 -0.268 -1.565
C2 -0.880 1.623 2.241 -5.924 -0.020 4.684
C3 -0.571 1.871 0.881 2.689 -2.409 -1.696
C4 0.586 0.957 0.446 -1.275 -1.700 5.504
O5 0.128 -0.404 0.556 0.129 -1.829 0.690
C6 1.111 -1.447 0.296 2.085 8.625 -3.442
O7 1.505 -1.265 -1.100 2.271 -0.249 2.791
C8 0.691 -1.811 -1.992 -4.931 0.321 -2.253
C9 -0.470 -0.737 -2.362 1.052 -4.280 -2.266
F10 0.145 0.248 -3.019 0.600 2.233 -0.152
H11 -1.229 -0.264 2.015 -1.349 0.735 0.791
H12 -1.635 2.396 2.631 1.229 -0.483 -0.690
H13 -0.176 1.590 3.056 1.119 -0.108 -0.504
H14 -0.156 2.811 0.808 0.527 2.438 -0.435
H15 -1.385 1.722 0.216 -0.863 0.124 -0.357
H16 0.898 1.092 -0.456 1.765 1.118 -5.729
H17 1.455 1.050 1.127 -0.361 0.269 -0.122
H18 2.048 -1.183 0.753 0.125 -0.372 0.911
H19 0.731 -2.323 0.427 -2.467 -5.231 1.155
H20 1.151 -2.104 -2.945 0.325 0.268 0.493
H21 0.087 -2.665 -1.637 0.540 -0.174 0.195
H22 -1.154 -1.184 -3.115 0.253 -0.206 0.420
H23 -1.068 -0.506 -1.543 -0.444 1.199 1.577

Bond to hydrogen, length, relaxed length, force on H away from its neighbour:
O1–H11 1.005 0.962 -1.628
C2–H12 1.149 1.089 -1.367
C2–H13 1.077 1.097 0.353
C3–H14 1.030 1.093 2.468
C3–H15 1.062 1.091 0.868
C4–H16 0.964 1.091 6.089
C4–H17 1.108 1.097 -0.336
C6–H18 1.075 1.093 0.405
C6–H19 0.964 1.093 5.884
C8–H20 1.098 1.087 -0.363
C8–H21 1.105 1.096 -0.098
C9–H22 1.111 1.091 -0.357
C9–H23 1.040 1.086 1.763

# C#C[C@H]1C(=O)N[C@H]1CCO

Energy above the relaxed shape: 8.195 eV

atom x y z Fx Fy Fz
C1 -0.303 -0.176 3.400 16.516 -3.516 -24.669
C2 0.421 -0.483 2.268 -6.539 2.711 10.744
C3 1.200 -0.736 1.156 1.340 1.807 -2.520
C4 0.933 -2.040 0.344 0.043 15.931 -4.228
O5 0.960 -3.098 0.570 -0.048 -13.236 2.453
N6 0.715 -1.188 -0.832 6.372 2.116 10.843
C7 0.873 0.151 -0.190 -4.803 -2.680 0.961
C8 -0.567 0.859 -0.162 2.636 -1.097 1.659
C9 -0.838 1.312 -1.562 -1.938 13.206 8.936
O10 -1.092 0.413 -2.248 -3.380 -15.844 -14.493
H11 -0.770 -0.132 4.082 -10.963 1.127 15.894
H12 2.244 -0.515 1.252 0.821 -0.513 0.834
H13 0.333 -1.514 -1.519 -5.391 -3.521 -10.183
H14 1.452 0.912 -0.649 1.779 -0.080 -0.155
H15 -1.275 0.043 0.215 0.534 1.648 -0.545
H16 -0.432 1.744 0.510 -0.655 -0.778 -0.353
H17 -0.131 1.993 -1.991 0.901 1.153 0.456
H18 -1.907 1.848 -1.412 1.906 0.904 0.153
H19 -1.295 0.456 -3.300 0.869 0.661 4.212

Bond to hydrogen, length, relaxed length, force on H away from its neighbour:
C1–H11 0.828 1.060 19.341
C3–H12 1.071 1.089 0.769
N6–H13 0.851 1.007 11.990
C7–H14 1.061 1.092 0.981
C8–H15 1.144 1.091 -1.685
C8–H16 1.119 1.092 -0.906
C9–H17 1.071 1.095 1.145
C9–H18 1.205 1.092 -1.269
O10–H19 1.072 0.957 -4.270

# CP(C)CC(=O)/N=C/c1ccc([N+](=O)[O-])cc1

Energy above the relaxed shape: 7.697 eV

atom x y z Fx Fy Fz
C1 3.719 -1.608 -2.830 -2.141 4.080 -0.422
P2 3.910 -0.899 -1.074 1.874 -1.013 -2.228
C3 2.895 -2.010 -0.270 -4.871 -5.391 -1.515
C4 2.819 0.473 -1.118 3.701 7.520 -0.650
C5 1.439 0.525 -1.601 1.724 -3.112 1.617
O6 1.217 0.392 -2.773 -1.715 0.688 -0.275
N7 0.646 0.198 -0.413 -5.635 4.309 -2.125
C8 -0.525 0.983 -0.564 2.513 -3.680 0.292
C9 -1.694 0.857 0.345 9.176 -4.698 2.838
C10 -2.756 1.545 0.187 -4.078 4.906 -4.692
C11 -3.785 1.519 1.061 0.767 -0.989 3.490
C12 -3.476 0.778 2.304 -6.207 6.369 -7.473
N13 -4.534 0.686 3.101 -7.513 -0.310 7.870
O14 -5.646 1.292 3.015 1.625 1.081 -3.446
O15 -4.559 0.056 4.192 3.290 -1.379 -0.836
C16 -2.473 0.029 2.300 4.303 -8.092 9.236
C17 -1.403 -0.012 1.593 -3.688 5.828 -7.977
H18 2.549 -1.561 -3.172 2.972 -0.331 0.779
H19 4.161 -2.551 -2.919 0.515 -1.404 -0.115
H20 4.306 -0.819 -3.432 -0.972 -1.445 0.408
H21 1.743 -2.250 -0.683 2.674 1.215 0.284
H22 3.093 -3.096 -0.100 1.224 0.690 -0.801
H23 2.646 -1.810 0.678 -0.633 1.724 3.799
H24 3.463 1.336 -1.846 -1.584 -2.575 1.248
H25 3.037 1.170 -0.211 -0.901 -1.737 -0.754
H26 -0.661 1.490 -1.524 0.082 0.306 0.283
H27 -2.808 2.243 -0.787 -0.114 -1.675 2.203
H28 -4.676 2.061 0.939 -0.917 0.472 0.047
H29 -2.393 -0.655 3.286 -0.466 1.466 -1.918
H30 -0.534 -0.403 1.713 4.994 -2.823 0.831

Bond to hydrogen, length, relaxed length, force on H away from its neighbour:
C1–H18 1.220 1.090 -3.082
C1–H19 1.045 1.090 1.494
C1–H20 1.153 1.089 -1.697
C3–H21 1.247 1.090 -2.798
C3–H22 1.117 1.091 -0.576
C3–H23 1.000 1.089 4.102
C4–H24 1.300 1.089 -3.193
C4–H25 1.164 1.089 -1.796
C8–H26 1.094 1.094 -0.117
C10–H27 1.199 1.082 -2.759
C11–H28 1.050 1.077 1.016
C16–H29 1.203 1.079 -2.437
C17–H30 0.960 1.080 5.772

# C#CC/C=C/P(C)C

Energy above the relaxed shape: 7.722 eV

atom x y z Fx Fy Fz
C1 2.151 -1.712 2.241 -1.515 1.116 24.740
C2 2.211 -1.829 1.177 0.074 -0.414 -23.806
C3 2.108 -1.777 -0.520 0.396 1.144 3.681
C4 0.966 -0.836 -1.145 -0.381 1.661 17.201
C5 0.126 0.132 -0.151 3.537 -4.270 -7.856
P6 -1.045 1.095 -1.169 -0.914 -5.339 -0.672
C7 -2.556 0.340 -0.260 -1.225 3.090 -3.904
C8 -0.832 2.582 -0.458 8.180 -0.244 6.813
H9 2.027 -1.798 3.473 0.554 0.506 -4.356
H10 1.819 -2.840 -0.542 0.827 0.267 -1.435
H11 3.206 -1.397 -0.731 -2.332 -1.395 -0.383
H12 0.916 -0.738 -2.040 -0.776 1.099 -10.765
H13 0.319 -0.009 0.860 0.031 0.084 1.775
H14 -2.634 0.354 0.724 0.985 0.191 4.854
H15 -2.890 -0.603 -0.528 0.327 -2.131 -1.157
H16 -3.504 0.904 -0.452 0.674 0.243 -0.597
H17 0.151 3.204 -0.543 -1.400 -1.599 -0.834
H18 -0.693 2.405 0.761 -0.611 0.355 -2.569
H19 -1.500 3.229 -0.477 -6.428 5.637 -0.729

Bond to hydrogen, length, relaxed length, force on H away from its neighbour:
C1–H9 1.241 1.061 -4.414
C3–H10 1.102 1.092 -0.446
C3–H11 1.181 1.093 -2.549
C4–H12 0.902 1.086 10.847
C5–H13 1.039 1.088 1.722
C7–H14 0.987 1.091 4.763
C7–H15 1.036 1.089 2.134
C7–H16 1.120 1.090 -0.346
C8–H17 1.166 1.087 -1.972
C8–H18 1.240 1.092 -2.646
C8–H19 0.930 1.090 8.552

# C#CC[C@@H]1C=C[C@H](C(N)=O)C=C1

Energy above the relaxed shape: 0.608 eV

atom x y z Fx Fy Fz
C1 -1.306 -0.765 2.504 0.408 -1.353 0.801
C2 -1.416 0.229 1.863 -0.393 1.779 -1.431
C3 -1.644 1.450 1.049 0.403 0.429 3.115
C4 -0.802 1.535 -0.157 0.091 0.225 -3.074
C5 -1.165 0.437 -1.185 2.091 0.565 0.770
C6 -0.286 -0.400 -1.755 0.598 1.530 1.713
C7 1.172 -0.399 -1.391 -0.676 -0.889 1.589
C8 1.545 -1.861 -0.855 -1.228 4.181 1.795
N9 1.227 -2.031 0.468 0.862 -0.060 -1.771
O10 2.159 -2.601 -1.528 1.266 -2.477 -1.602
C11 1.532 0.679 -0.397 -0.864 0.330 0.095
C12 0.643 1.573 0.108 1.438 -2.028 -0.457
H13 -1.113 -1.651 3.045 -0.085 -0.196 0.212
H14 -2.683 1.478 0.802 -0.740 0.186 -0.190
H15 -1.419 2.323 1.763 -0.420 -0.983 -1.118
H16 -1.030 2.513 -0.653 -0.171 -0.540 0.318
H17 -2.160 0.406 -1.469 -1.882 -0.176 -0.411
H18 -0.595 -1.167 -2.385 -0.641 -1.050 -1.247
H19 1.791 -0.303 -2.240 0.621 0.081 -1.147
H20 0.619 -1.418 0.927 -0.926 0.864 0.541
H21 1.306 -2.953 0.768 0.066 -1.470 0.833
H22 2.575 0.696 -0.096 -0.099 0.225 -0.001
H23 1.001 2.267 0.818 0.280 0.827 0.664

Bond to hydrogen, length, relaxed length, force on H away from its neighbour:
C1–H13 1.056 1.062 0.258
C3–H14 1.068 1.091 0.768
C3–H15 1.150 1.092 -1.523
C4–H16 1.120 1.097 -0.578
C5–H17 1.035 1.084 1.927
C6–H18 1.040 1.084 1.721
C7–H19 1.055 1.092 1.295
N9–H20 0.978 1.006 1.371
N9–H21 0.973 1.005 1.655
C11–H22 1.086 1.083 -0.092
C12–H23 1.055 1.084 1.085

# CC(S)=C=O

Energy above the relaxed shape: 0.584 eV

atom x y z Fx Fy Fz
C1 -0.883 0.709 -0.180 -2.214 -1.978 2.195
C2 0.328 -0.113 -0.028 -3.263 -3.274 -3.477
S3 0.497 -1.763 -0.924 -0.044 1.659 0.746
C4 1.405 0.227 0.494 6.716 2.682 2.615
O5 2.447 0.635 0.927 -2.458 -1.185 -0.729
H6 -1.258 0.858 -1.170 0.141 -0.047 -0.639
H7 -1.723 0.178 0.449 1.234 1.039 -1.317
H8 -0.712 1.620 0.316 0.047 1.390 0.392
H9 -0.044 -2.480 0.051 -0.159 -0.285 0.215

Bond to hydrogen, length, relaxed length, force on H away from its neighbour:
C1–H6 1.069 1.089 0.536
C1–H7 1.176 1.089 -2.055
C1–H8 1.051 1.089 1.397
S3–H9 1.326 1.343 0.377

# C=C/C=N\C(=O)CCCl

Energy above the relaxed shape: 2.407 eV

atom x y z Fx Fy Fz
C1 2.733 -1.582 0.328 8.775 -0.604 1.351
C2 1.605 -1.040 0.206 -6.602 2.757 -1.210
C3 0.905 -1.078 -1.157 -1.989 -0.662 2.659
N4 -0.371 -0.903 -1.329 3.161 -0.928 -2.978
C5 -1.230 -0.448 -0.451 1.503 5.089 2.317
O6 -1.599 -1.029 0.506 -1.963 -2.091 1.840
C7 -1.468 1.184 -0.482 -0.115 -3.132 -4.679
C8 -1.965 1.729 0.724 3.482 -0.737 2.951
Cl9 -0.431 1.957 1.907 -0.791 -0.080 -0.663
H10 3.457 -1.432 1.224 -2.099 -0.607 -0.759
H11 3.508 -1.791 -0.477 -1.929 -0.318 0.215
H12 0.960 -0.598 1.030 1.182 -0.681 -0.906
H13 1.433 -1.623 -1.889 0.631 -0.050 -1.215
H14 -2.397 1.083 -1.153 1.246 1.037 0.149
H15 -0.570 1.720 -0.977 -1.819 -0.835 0.719
H16 -2.258 2.692 0.665 -1.312 2.922 -0.249
H17 -2.511 1.121 1.368 -1.363 -1.079 0.457

Bond to hydrogen, length, relaxed length, force on H away from its neighbour:
C1–H10 1.162 1.080 -1.972
C1–H11 1.137 1.082 -1.409
C2–H12 1.136 1.083 -1.593
C3–H13 1.054 1.088 1.185
C7–H14 1.150 1.093 -1.184
C7–H15 1.157 1.089 -2.106
C8–H16 1.008 1.085 3.186
C8–H17 1.040 1.085 1.629

# C[C@H](O)[C@@H](O)C(N)=O

Energy above the relaxed shape: 0.235 eV

atom x y z Fx Fy Fz
C1 -1.094 1.118 -0.541 -1.769 0.161 -0.675
C2 0.178 1.066 0.221 0.354 -0.448 0.441
O3 1.318 1.156 -0.636 0.095 -0.389 0.378
C4 0.312 -0.250 1.021 1.291 -0.014 -1.061
O5 -0.605 -0.301 2.033 0.204 1.684 1.037
C6 0.113 -1.514 0.158 2.999 2.839 -1.479
N7 0.921 -1.639 -0.940 0.431 0.977 0.138
O8 -0.686 -2.300 0.503 -2.655 -2.884 0.853
H9 -1.955 1.005 0.151 0.545 -0.067 -0.331
H10 -1.173 0.324 -1.316 0.188 0.495 0.526
H11 -1.262 2.095 -1.035 0.305 -0.437 0.163
H12 0.202 1.863 0.968 0.047 0.058 -0.020
H13 1.218 1.935 -1.171 -0.028 0.382 -0.260
H14 1.355 -0.277 1.399 -0.389 0.001 -0.029
H15 -1.083 -1.102 1.926 -0.750 -1.364 -0.194
H16 0.796 -2.403 -1.566 -0.217 -0.416 -0.079
H17 1.489 -0.850 -1.274 -0.652 -0.577 0.589

Bond to hydrogen, length, relaxed length, force on H away from its neighbour:
C1–H9 1.110 1.088 -0.622
C1–H10 1.112 1.090 -0.733
C1–H11 1.108 1.091 -0.504
C2–H12 1.093 1.093 0.030
O3–H13 0.950 0.959 0.462
C4–H14 1.110 1.095 -0.376
O5–H15 0.939 0.971 1.568
N7–H16 0.996 1.003 0.396
N7–H17 1.028 1.007 -0.995